Conformers, computed (gas phase, atoms numbered as in the SMILES, hydrogens last, ±0.4 kJ/mol):

O=C(OC(F)(F)F)C(=O)C(F)(F)F

| conformer | shape | ΔE (kJ/mol) |
| --- | --- | --- |
| 1 | O1-C2-O3-C4 0°; C2-O3-C4-F5 61°; O1-C2-C8-O9 180°; C2-C8-C10-F11 -60° | 0.00 |
| 2 | O1-C2-O3-C4 -168°; C2-O3-C4-F5 36°; O1-C2-C8-O9 -118°; C2-C8-C10-F11 157° | 20.61 |

O=C(OC(F)(F)F)C(=O)c1ccco1

| conformer | shape | ΔE (kJ/mol) |
| --- | --- | --- |
| 1 | O1-C2-O3-C4 0°; C2-O3-C4-F5 -62°; O1-C2-C8-O9 -176°; C2-C8-C10-C11 1° | 0.00 |
| 2 | O1-C2-O3-C4 0°; C2-O3-C4-F5 179°; O1-C2-C8-O9 90°; C2-C8-C10-C11 178° | 7.59 |
| 3 | O1-C2-O3-C4 162°; C2-O3-C4-F5 -150°; O1-C2-C8-O9 129°; C2-C8-C10-C11 -3° | 19.02 |
| 4 | O1-C2-O3-C4 -173°; C2-O3-C4-F5 159°; O1-C2-C8-O9 -108°; C2-C8-C10-C11 -173° | 20.43 |